**Enthalpies of isomers, calculated (gas phase, 298.15 K)**

C11H15NO2 (±3 kJ/mol):

| isomer | enthalpy above the lowest of these (kJ/mol) |
| --- | --- |
| CC(=O)C[C@@](N)(O)c1ccc(C)cc1 | 38.7 |
| CC(C)CNC(=O)c1cccc(O)c1 | 17.9 |
| CC(C)(C)N(C(=O)O)c1ccccc1 | 0.0 |

C9H12O4 (±2 kJ/mol):

| isomer | enthalpy above the lowest of these (kJ/mol) |
| --- | --- |
| c1coc(COCOC[C@@H]2CO2)c1 | 351.7 |
| CC(=O)COCOCc1ccco1 | 230.2 |
| CC#CCOC(=O)OCCC(C)=O | 218.8 |
| COC(=O)[C@@H]1CC[C@@H]([C@H]2CO2)C1=O | 178.1 |
| CC(=O)OC[C@@H](CO)c1ccco1 | 115.4 |
| COC(=O)[C@@H]1CCC(=O)[C@@H](C=O)C1 | 75.2 |
| CC(=O)O[C@@H]1C[C@H](C=O)CCC1=O | 57.6 |
| COC(=O)[C@@H]1CC[C@@H](C(C)=O)C1=O | 54.2 |
| CC(=O)O[C@@H]1CCC(=O)[C@H](C=O)C1 | 51.0 |
| CC(=O)[C@@H]1CCC(=O)[C@@H](C(=O)O)C1 | 4.4 |
| CC(=O)C[C@@H]1CC[C@@H](C(=O)O)C1=O | 4.1 |
| CC(=O)[C@@H]1C[C@@H](C(=O)O)CCC1=O | 0.0 |

C12H23NO (±1 kJ/mol):

| isomer | enthalpy above the lowest of these (kJ/mol) |
| --- | --- |
| CC(C)(C)[C@@H]1C[C@H]2CCCC[C@@]21NO | 35.4 |
| CC(C)(C)[C@@H]1C[C@@H]2CCCC[C@]21NO | 34.1 |
| CC(C)(C)[C@@H]1C[C@@H]2CCCC[C@@]21NO | 1.2 |
| CC(C)(C)[C@@H]1C[C@H]2CCCC[C@]21NO | 0.0 |